# Reaction thermochemistry, calculated (isolated molecules, 298.15 K, from a machine-learned potential, ±0.8 kcal/mol)

{"reaction": "C=CC1CCC(c2ccccc2)C(S)C1 + hydrogen chloride, Cl → CC(Cl)C1CCC(c2ccccc2)C(S)C1", "heat_of_reaction_kcal_per_mol": -18.2}
{"reaction": "C=CC1CCC(c2ccccc2)C(S)C1 + chlorine, ClCl → C=CC1CCC(c2ccccc2Cl)C(S)C1 + hydrogen chloride, Cl", "heat_of_reaction_kcal_per_mol": -30.1}
{"reaction": "C=CC1CCC(c2ccccc2)C(S)C1 + chlorine, ClCl → C=CC1CCC(c2ccc(Cl)cc2)C(S)C1 + hydrogen chloride, Cl", "heat_of_reaction_kcal_per_mol": -30.4}
{"reaction": "C=CC1CCC(c2ccccc2)C(S)C1 + chlorine, ClCl → C=CC1CCC(c2ccccc2)C(S)C1Cl + hydrogen chloride, Cl", "heat_of_reaction_kcal_per_mol": -30.7}
{"reaction": "CC(=O)C1CC(C(=O)O)CCC1S(C)(=O)=O + methane, C → CC(=O)C1CC(C)CCC1S(C)(=O)=O + formic acid, O=CO", "heat_of_reaction_kcal_per_mol": 7.2}
{"reaction": "CC(=O)C1CC(C(=O)O)CCC1S(C)(=O)=O + hydrogen, [H][H] → CC(O)C1CC(C(=O)O)CCC1S(C)(=O)=O", "heat_of_reaction_kcal_per_mol": -11.1}
{"reaction": "CC(=O)C1CC(C(=O)O)CCC1S(C)(=O)=O + chlorine, ClCl → CC(=O)C1CC(C(=O)O)CCC1S(=O)(=O)CCl + hydrogen chloride, Cl", "heat_of_reaction_kcal_per_mol": -24.4}
{"reaction": "CC(=O)C1CC(F)CCC1C(N)=O + hydrogen, [H][H] → CC(O)C1CC(F)CCC1C(N)=O", "heat_of_reaction_kcal_per_mol": -12.9}
{"reaction": "CC(=O)C1CC(F)CCC1C(N)=O + chlorine, ClCl → CC(=O)C1CC(F)CCC1(Cl)C(N)=O + hydrogen chloride, Cl", "heat_of_reaction_kcal_per_mol": -28.9}
{"reaction": "CC(=O)C1CC(F)CCC1C(N)=O + hydroxylamine, NO → CC(=NO)C1CC(F)CCC1C(N)=O + water, O", "heat_of_reaction_kcal_per_mol": -9.9}
{"reaction": "CC(=O)C1CC(F)CCC1C(N)=O + water, O → CC(=O)C1CC(F)CCC1C(=O)O + ammonia, N", "heat_of_reaction_kcal_per_mol": 1.0}